**Conformers, computed (isolated molecules, atoms numbered as in the SMILES, hydrogens last, ±0.1 kcal/mol)**

**CC(=O)C[C@H](C)C1CC1**

conformer: shape | energy above the lowest (kcal/mol)
1: C1-C2-C4-C5 169°; C2-C4-C5-C6 -70°; C4-C5-C7-C8 -152° | 0.00
2: C1-C2-C4-C5 -116°; C2-C4-C5-C6 -171°; C4-C5-C7-C8 -155° | 0.19
3: C1-C2-C4-C5 -66°; C2-C4-C5-C6 -57°; C4-C5-C7-C8 -153° | 0.88
4: C1-C2-C4-C5 74°; C2-C4-C5-C6 179°; C4-C5-C7-C8 -160° | 0.98
5: C1-C2-C4-C5 177°; C2-C4-C5-C6 66°; C4-C5-C7-C8 -78° | 1.19

**CC(=O)C[C@H](C)N(C)C**

1: C1-C2-C4-C5 57°; C2-C4-C5-C6 173°; C4-C5-N7-C8 -168° | 0.00
2: C1-C2-C4-C5 176°; C2-C4-C5-C6 -74°; C4-C5-N7-C8 -163° | 0.79
3: C1-C2-C4-C5 166°; C2-C4-C5-C6 -73°; C4-C5-N7-C8 55° | 1.08
4: C1-C2-C4-C5 165°; C2-C4-C5-C6 -69°; C4-C5-N7-C8 -71° | 1.63
5: C1-C2-C4-C5 -72°; C2-C4-C5-C6 -65°; C4-C5-N7-C8 55° | 1.75

**CC(=O)C[C@H](C)OP(=O)(O)O**

1: C1-C2-C4-C5 -174°; C2-C4-C5-C6 -176°; C4-C5-O7-P8 -141°; C5-O7-P8-O9 -59°; O7-P8-O10-H21 8°; hydrogen bond O10-H···O3 1.78 Å | 0.00
2: C1-C2-C4-C5 -170°; C2-C4-C5-C6 -176°; C4-C5-O7-P8 -134°; C5-O7-P8-O9 179°; O7-P8-O10-H21 -111°; hydrogen bond O11-H···O3 1.77 Å | 0.70
3: C1-C2-C4-C5 -104°; C2-C4-C5-C6 62°; C4-C5-O7-P8 -65°; C5-O7-P8-O9 -23°; O7-P8-O10-H21 105°; hydrogen bond O11-H···O3 1.74 Å | 1.12
4: C1-C2-C4-C5 -180°; C2-C4-C5-C6 -173°; C4-C5-O7-P8 -138°; C5-O7-P8-O9 -38°; O7-P8-O10-H21 -77°; hydrogen bond O11-H···O3 1.80 Å | 1.55

**CC(=O)C[C@H](C)[N+](=O)[O-]**

1: C1-C2-C4-C5 -156°; C2-C4-C5-C6 -177°; C4-C5-N7-O8 -166° | 0.00
2: C1-C2-C4-C5 173°; C2-C4-C5-C6 -72°; C4-C5-N7-O8 -100° | 0.80
3: C1-C2-C4-C5 168°; C2-C4-C5-C6 70°; C4-C5-N7-O8 154° | 1.92
4: C1-C2-C4-C5 129°; C2-C4-C5-C6 55°; C4-C5-N7-O8 -157° | 2.31

**CC(=O)N[C@H](C)CC(C)(C)C**

1: C1-C2-N4-C5 180°; C2-N4-C5-C6 -86°; N4-C5-C7-C8 -76°; C5-C7-C8-C9 -177° | 0.00
2: C1-C2-N4-C5 179°; C2-N4-C5-C6 -81°; N4-C5-C7-C8 -135°; C5-C7-C8-C9 67° | 1.19
3: C1-C2-N4-C5 176°; C2-N4-C5-C6 -78°; N4-C5-C7-C8 -174°; C5-C7-C8-C9 -81° | 1.51
4: C1-C2-N4-C5 179°; C2-N4-C5-C6 65°; N4-C5-C7-C8 -67°; C5-C7-C8-C9 -174° | 1.76
5: C1-C2-N4-C5 -6°; C2-N4-C5-C6 -89°; N4-C5-C7-C8 -71°; C5-C7-C8-C9 68° | 2.54

**CC(=O)N[C@H](C)CC(C)C**

1: C1-C2-N4-C5 179°; C2-N4-C5-C6 -130°; N4-C5-C7-C8 -61°; C5-C7-C8-C9 172° | 0.00
2: C1-C2-N4-C5 174°; C2-N4-C5-C6 -83°; N4-C5-C7-C8 -59°; C5-C7-C8-C9 -59° | 0.40
3: C1-C2-N4-C5 178°; C2-N4-C5-C6 -79°; N4-C5-C7-C8 -81°; C5-C7-C8-C9 62° | 1.87
4: C1-C2-N4-C5 178°; C2-N4-C5-C6 -84°; N4-C5-C7-C8 -71°; C5-C7-C8-C9 71° | 2.43
5: C1-C2-N4-C5 -177°; C2-N4-C5-C6 -159°; N4-C5-C7-C8 77°; C5-C7-C8-C9 -61° | 2.49